## Electron affinities of radicals (computed, isolated molecules, 298.15 K, ±2 kJ/mol)

radical	anion	electron affinity (kJ/mol)
[C]#Cc1ncc(O)cn1	[C-]#Cc1ncc(O)cn1	329.3
C#Cc1ncc([O])cn1	C#Cc1ncc([O-])cn1	299.2
N#C[CH]PCN	N#C[CH-]PCN	214.1
N#CCPC[NH]	N#CCPC[NH-]	158.7
[CH2]C(=O)c1cscc1C	[CH2-]C(=O)c1cscc1C	200.7